## Calculated enthalpies of isomers (gas phase, 298.15 K)

### C9H11FO (±2 kJ/mol)

isomer	relative enthalpy (kJ/mol)
C=CO[C@H](/C=C\C#CC)CF	341.9
C=C/C=C(\CF)C(=O)C1CC1	232.0
C=C/C=C(/C(=O)F)C1CCC1	166.4
CC(=O)[C@@H]1C=C[C@H](CF)C=C1	133.1
COCc1cc(C)ccc1F	89.5
CO[C@H](C)c1cccc(F)c1	79.1
COc1ccc([C@H](C)F)cc1	71.7
OC[C@H](CF)c1ccccc1	59.3
OCc1cccc(CCF)c1	58.4
Cc1ccc([C@H](F)CO)cc1	39.5
CC[C@H](F)Oc1ccccc1	39.3
Cc1ccc(C[C@H](O)F)cc1	0.0

### C11H12O3 (±3 kJ/mol)

isomer	relative enthalpy (kJ/mol)
O=C(/C=C(\O)CO)Cc1ccccc1	10.5
CCC(=O)/C=C(\O)Oc1ccccc1	0.0

### C6H8ClNO2 (±0.8 kJ/mol)

isomer	relative enthalpy (kJ/mol)
CC(=O)NCC(=O)/C=C\Cl	9.4
CC(=O)NCC(=O)/C=C/Cl	0.0

### C8H8O4 (±2 kJ/mol)

isomer	relative enthalpy (kJ/mol)
O=C(O)Cc1cccc(OO)c1	279.4
C=C/C=C(/C(=O)C(=O)O)[C@H]1CO1	271.2
C#CCC(=O)/C=C(\O)C(=O)OC	263.6
COCC(=O)C(=O)c1ccco1	246.1
C#C[C@H]1C[C@H](C(=O)OC)OC1=O	220.9
C#C[C@H]1C(=O)OC[C@@H]1OC(C)=O	201.2
O=C(O)CO/C=C/c1ccco1	182.9
O=CCOC(=O)Cc1ccco1	161.7
C=Cc1cc(O)c(C(=O)OC)o1	152.2
O=C[C@H](Cc1ccco1)C(=O)O	114.1
CC(=O)c1cc(O)c(C(C)=O)o1	109.3
O=C(O)c1ccc(CO)cc1O	0.0